## Computed acidities (isolated molecules, 298.15 K, ±0.5 kcal/mol)

### CC(O)(C#N)C#N

ion formed: atom; deprotonation enthalpy (kcal/mol)
CC([O-])(C#N)C#N: O; 336.5

### CC(O)(C#N)C(N)=O

CC(O)(C#N)C([NH-])=O: N; 338.2
CC([O-])(C#N)C(N)=O: O; 343.1

### CC(O)(C#N)C1CC1

CC([O-])(C#N)C1CC1: O; 353.8

### CC(O)(C#N)C1CCC1

CC([O-])(C#N)C1CCC1: O; 354.2

### CC(O)(C#N)C1CO1

CC([O-])(C#N)C1CO1: O; 351.8

### CC(O)(C#N)C=O

CC([O-])(C#N)C=O: O; 344.7

### CC(O)(C#N)CC#N

CC([O-])(C#N)CC#N: O; 342.2
CC(O)(C#N)[CH-]C#N: C; 349.5

### CC(O)(C#N)CCO

CC([O-])(C#N)CCO: O; 344.2